Proton affinities (calculated, isolated molecules, 298.15 K, machine-learned potential, ±2 kJ/mol):

**COP(C)(=O)OCc1ccc(C)cc1**

{"ion_formed": "COP(C)(=[OH+])OCc1ccc(C)cc1", "atom": "O", "proton_affinity_kj_per_mol": 921.8}
{"ion_formed": "C[OH+]P(C)(=O)OCc1ccc(C)cc1", "atom": "O", "proton_affinity_kj_per_mol": 817.9}
{"ion_formed": "COP(C)(=O)[OH+]Cc1ccc(C)cc1", "atom": "O", "proton_affinity_kj_per_mol": 806.7}

**C#Cc1cccnc1OS(C)(=O)=O**

{"ion_formed": "C#Cc1ccc[nH+]c1OS(C)(=O)=O", "atom": "N", "proton_affinity_kj_per_mol": 909.8}
{"ion_formed": "C#Cc1cccnc1[OH+]S(C)(=O)=O", "atom": "O", "proton_affinity_kj_per_mol": 763.6}

**C#CN1CCC(N(C)C)CC1**

{"ion_formed": "C#CN1CCC([NH+](C)C)CC1", "atom": "N", "proton_affinity_kj_per_mol": 958.7}
{"ion_formed": "C#C[NH+]1CCC(N(C)C)CC1", "atom": "N", "proton_affinity_kj_per_mol": 926.3}

**C#Cc1cccc(C(=O)OC)c1**

{"ion_formed": "C#Cc1cccc(C(=[OH+])OC)c1", "atom": "O", "proton_affinity_kj_per_mol": 841.2}
{"ion_formed": "C#Cc1cccc(C(=O)[OH+]C)c1", "atom": "O", "proton_affinity_kj_per_mol": 749.9}

**O=C(O)C1CC(C2CC2)OC1=O**

{"ion_formed": "O=C(O)C1CC(C2CC2)OC1=[OH+]", "atom": "O", "proton_affinity_kj_per_mol": 863.1}
{"ion_formed": "O=C(O)C1CC(C2CC2)[OH+]C1=O", "atom": "O", "proton_affinity_kj_per_mol": 767.5}

**CP(C)c1cc(=O)cco1**

{"ion_formed": "C[PH+](C)c1cc(=O)cco1", "atom": "P", "proton_affinity_kj_per_mol": 901.5}